Bonds broken and formed, computed (isolated molecules, 298.15 K, bond dissociation enthalpies in kcal/mol, from a machine-learned potential, ±0.5 kcal/mol)

CC(C)CC(=O)OCO + S -> CC(C)CC(=O)OCS + O
Broken: C-O in CC(C)CC(=O)OCO 100.6, S-H in S 90.9
Formed: C-S in CC(C)CC(=O)OCS 74.5, O-H in O 118.6
ΔH = 191.5 - 193.1 = -1.6 kcal/mol